# Reaction enthalpies from bond strengths, calculated (isolated molecules, 298.15 K, bond dissociation enthalpies in kJ/mol, ±2 kJ/mol)

CSCOC(=S)CCC(C)=O + Cl → CC(=O)CCCl + CSCOC=S; broken C-C in CSCOC(=S)CCC(C)=O 379.8, Cl-H in Cl 431.1; formed C-Cl in CC(=O)CCCl 353.3, C-H in CSCOC=S 399.5; ΔH 810.9 - 752.8 = 58.1 kJ/mol

CSCOC(=S)Cc1ccc(F)cc1 + Br → Fc1ccc(CC(=S)Br)cc1 + CSCO; broken C-O in CSCOC(=S)Cc1ccc(F)cc1 396.0, Br-H in Br 364.7; formed C-Br in Fc1ccc(CC(=S)Br)cc1 275.2, O-H in CSCO 437.5; ΔH 760.7 - 712.7 = 48.0 kJ/mol

CSCOC(C)=S + BrBr → CSCOC(=S)CBr + Br; broken C-H in CSCOC(C)=S 380.2, Br-Br in BrBr 192.5; formed C-Br in CSCOC(=S)CBr 239.9, H-Br in Br 364.7; ΔH 572.7 - 604.6 = -31.9 kJ/mol